# Proton affinities of Sc1cc(Cl)[nH]n1, calculated (gas phase, 298.15 K, ±0.4 kcal/mol)

ion formed	atom	proton affinity (kcal/mol)
Sc1cc(Cl)[nH][nH+]1	N	209.3
[SH2+]c1cc(Cl)[nH]n1	S	184.5